Calculated acidities (isolated molecules, 298.15 K, ±1.7 kJ/mol)

OCC1=CC1

ion formed	atom	deprotonation enthalpy (kJ/mol)
[O-]CC1=CC1	O	1554

OCC1C=C1

ion formed	atom	deprotonation enthalpy (kJ/mol)
[O-]CC1C=C1	O	1583

OCCC1=CC1

ion formed	atom	deprotonation enthalpy (kJ/mol)
[O-]CCC1=CC1	O	1562

SC1C=C1

ion formed	atom	deprotonation enthalpy (kJ/mol)
[S-]C1C=C1	S	1477

C#CC1=CC(C(=O)O)C1

ion formed	atom	deprotonation enthalpy (kJ/mol)
C#CC1=CC(C(=O)[O-])C1	O	1423
C#CC1=C[C-](C(=O)O)C1	C	1476
[C-]#CC1=CC(C(=O)O)C1	C	1515

C#CC1=CC(CC#N)C1

ion formed	atom	deprotonation enthalpy (kJ/mol)
[C-]#CC1=CC(CC#N)C1	C	1524
C#CC1=CC([CH-]C#N)C1	C	1537